A distorted molecule: calculated positions (Å) and forces (meV/Å, ±9); atoms in the order of the SMILES, hydrogens last

C[C@H](C=O)/C=C/B(O)O

Energy above the relaxed shape: 2513 meV

| atom | x (Å) | y (Å) | z (Å) | Fx (meV/Å) | Fy (meV/Å) | Fz (meV/Å) |
| --- | --- | --- | --- | --- | --- | --- |
| C1 | -1.067 | 0.186 | -1.994 | -132 | 62 | -52 |
| C2 | -0.873 | -0.913 | -0.959 | -625 | -793 | 139 |
| C3 | -2.190 | -1.178 | -0.256 | -2995 | -6700 | 626 |
| O4 | -2.856 | -2.589 | -0.106 | 3935 | 8341 | -883 |
| C5 | 0.138 | -0.590 | 0.109 | 22 | -8 | 206 |
| C6 | 0.729 | 0.596 | 0.305 | -28 | -32 | -54 |
| B7 | 1.750 | 0.832 | 1.453 | 72 | 13 | 49 |
| O8 | 2.305 | 2.078 | 1.554 | -3 | -27 | 10 |
| O9 | 2.040 | -0.206 | 2.294 | -26 | 19 | -41 |
| H10 | -0.122 | 0.428 | -2.477 | 8 | -38 | 40 |
| H11 | -1.453 | 1.097 | -1.534 | 8 | -1 | -8 |
| H12 | -1.774 | -0.131 | -2.759 | 16 | -5 | 21 |
| H13 | -0.588 | -1.851 | -1.440 | 60 | 41 | -22 |
| H14 | -2.668 | -0.275 | 0.171 | -248 | -900 | 15 |
| H15 | 0.372 | -1.408 | 0.783 | -27 | 6 | -26 |
| H16 | 0.502 | 1.418 | -0.364 | -14 | 32 | -4 |
| H17 | 2.933 | 2.191 | 2.269 | -28 | -4 | -25 |
| H18 | 2.673 | -0.009 | 2.984 | 6 | -6 | 10 |